## Conformers (calculated, gas phase, atoms numbered as in the SMILES, hydrogens last, machine-learned potential, ±0.1 kcal/mol)

### CC(C)n1cnnc1CC[C@H](C=O)c1cc(OCBr)nnn1

conformer: shape, relative energy (kcal/mol)
1: C1-C2-N4-C5 -18°; N7-C8-C9-C10 35°; C8-C9-C10-C11 79°; C9-C10-C11-C12 70°; C10-C11-C12-O13 10°, 0.00
2: C1-C2-N4-C5 -108°; N7-C8-C9-C10 -79°; C8-C9-C10-C11 62°; C9-C10-C11-C12 -171°; C10-C11-C12-O13 22°, 1.07
3: C1-C2-N4-C5 -53°; N7-C8-C9-C10 -108°; C8-C9-C10-C11 53°; C9-C10-C11-C12 -172°; C10-C11-C12-O13 40°, 1.10
4: C1-C2-N4-C5 64°; N7-C8-C9-C10 26°; C8-C9-C10-C11 61°; C9-C10-C11-C12 -178°; C10-C11-C12-O13 -16°, 1.55
5: C1-C2-N4-C5 -51°; N7-C8-C9-C10 97°; C8-C9-C10-C11 173°; C9-C10-C11-C12 -74°; C10-C11-C12-O13 6°, 3.05

### CS[C@H](Nc1nnn(P(C)C)n1)c1nnc(C(=O)O[C@H]2N[C@@H]2N)[nH]1

1: C1-S2-C3-N4 -172°; S2-C3-N4-C5 -51°; C3-N4-C5-N6 -38°; N7-N8-P9-C10 -130°; S2-C3-C13-N14 -105°; hydrogen bond N24-H···N6 1.98 Å, 0.00
2: C1-S2-C3-N4 -56°; S2-C3-N4-C5 -45°; C3-N4-C5-N6 138°; N7-N8-P9-C10 -37°; S2-C3-C13-N14 -109°; hydrogen bond N24-H···N12 1.96 Å, 0.08
3: C1-S2-C3-N4 62°; S2-C3-N4-C5 84°; C3-N4-C5-N6 172°; N7-N8-P9-C10 -41°; S2-C3-C13-N14 136°, 0.74
4: C1-S2-C3-N4 66°; S2-C3-N4-C5 146°; C3-N4-C5-N6 29°; N7-N8-P9-C10 -131°; S2-C3-C13-N14 7°; hydrogen bond N24-H···N6 2.02 Å, 1.33
5: C1-S2-C3-N4 -66°; S2-C3-N4-C5 167°; C3-N4-C5-N6 -10°; N7-N8-P9-C10 -108°; S2-C3-C13-N14 22°; hydrogen bond N24-H···N6 2.25 Å, 2.00